Proton affinities, calculated (gas phase, 298.15 K, ±1.8 kJ/mol):

C=C=CCOC:

ion formed,atom,proton affinity (kJ/mol)
C=C=CC[OH+]C,O,818

C=C=CNC(C)=O:

ion formed,atom,proton affinity (kJ/mol)
C=C=CNC(C)=[OH+],O,887